Distorted molecules, calculated positions (Å) and forces (eV/Å, ±0.009). Atoms in the order of the SMILES, hydrogens last

O[C@H](/C=C\C(F)(F)F)c1ccc(Cl)cc1

Energy above the relaxed shape: 3.914 eV

atom  x (Å)   y (Å)   z (Å)   Fx (eV/Å)  Fy (eV/Å)  Fz (eV/Å)
O1    -1.664  0.562   -1.591  -2.417     -1.913     3.093
C2    -0.485  0.575   -0.905  0.424      0.401      2.660
C3    0.500   -0.194  -1.669  -1.244     -3.096     0.169
C4    1.644   0.242   -2.148  0.555      -5.812     -2.085
C5    2.122   1.505   -1.997  2.327      7.563      1.153
F6    3.364   1.832   -2.542  -2.461     -0.997     -0.093
F7    2.352   1.857   -0.674  -0.986     -0.233     -1.172
F8    1.144   2.450   -2.519  2.276      -1.423     1.019
C9    -0.700  -0.137  0.527   -3.094     0.155      -6.018
C10   0.187   0.083   1.435   -2.777     -4.551     8.139
C11   -0.018  -0.588  2.808   1.350      3.323      -7.110
C12   -1.010  -1.440  2.852   1.792      -1.072     6.904
Cl13  -1.276  -2.207  4.367   0.066      -0.768     1.681
C14   -1.878  -1.748  1.998   -7.230     0.843      -10.612
C15   -1.773  -1.021  0.694   -0.523     -1.246     2.347
H16   -1.557  0.935   -2.396  0.529      1.830      -3.824
H17   -0.164  1.619   -0.726  0.004      -0.545     0.104
H18   0.119   -1.312  -1.805  1.204      2.442      0.025
H19   2.297   -0.476  -2.706  -0.614     0.861      0.550
H20   1.014   0.546   1.362   5.603      3.743      -0.940
H21   0.748   -0.565  3.451   2.284      0.360      2.586
H22   -2.919  -2.209  1.989   2.039      -0.044     1.120
H23   -2.605  -1.143  -0.022  0.893      0.180      0.300

CC(=O)O[C@H]1CC[C@H](c2ccc([N+](=O)[O-])cc2)C1

Energy above the relaxed shape: 1.094 eV

atom  x (Å)   y (Å)   z (Å)   Fx (eV/Å)  Fy (eV/Å)  Fz (eV/Å)
C1    -1.023  0.325   -5.034  0.010      -0.035     0.024
C2    -1.572  -0.489  -3.899  0.018      0.053      -0.009
O3    -2.288  -1.450  -4.010  -0.029     -0.044     0.001
O4    -1.162  0.000   -2.714  -0.011     0.016      0.021
C5    -1.655  -0.705  -1.552  0.192      0.002      -0.036
C6    -0.873  -2.010  -1.332  -0.002     0.062      -0.022
C7    0.137   -1.717  -0.206  -0.769     -1.428     1.030
C8    0.022   -0.271  0.098   4.908      3.381      -6.571
C9    0.670   0.315   1.255   -0.594     -0.282     2.089
C10   0.031   -0.006  2.456   0.344      0.309      0.667
C11   0.516   0.454   3.671   -0.084     -0.031     0.111
C12   1.659   1.240   3.674   -0.060     -0.048     0.020
N13   2.180   1.729   4.955   -0.018     0.002      0.003
O14   1.556   1.443   5.967   0.005      -0.005     0.007
O15   3.205   2.394   4.933   0.019      0.012      -0.006
C16   2.322   1.577   2.507   -0.071     -0.042     -0.020
C17   1.816   1.109   1.301   -0.059     -0.090     -0.422
C18   -1.315  0.170   -0.358  -1.594     -0.362     0.927
H19   -1.346  -0.107  -5.974  -0.003     -0.005     -0.009
H20   0.064   0.343   -4.981  -0.010     0.004      0.001
H21   -1.376  1.349   -4.951  0.000      0.024      0.002
H22   -2.721  -0.869  -1.690  0.034      0.018      0.025
H23   -1.551  -2.819  -1.068  0.013      0.014      0.009
H24   -0.385  -2.300  -2.260  0.022      0.009      0.029
H25   -0.200  -2.161  0.732   -0.048     -0.828     -0.035
H26   1.130   -2.114  -0.411  0.013      0.364      0.083
H27   0.759   0.236   -0.859  -1.679     -1.154     2.133
H28   -0.857  -0.623  2.448   -0.012     -0.012     -0.002
H29   0.029   0.215   4.604   0.019      0.012      0.018
H30   3.208   2.189   2.553   -0.003     -0.002     -0.022
H31   2.321   1.365   0.379   -0.027     -0.021     -0.026
H32   -1.947  -0.123  0.484   -0.821     0.133      -0.134
H33   -1.479  1.226   -0.560  0.297      -0.028     0.114